Vibrations (computed, isolated molecules, harmonic):

**CS(=O)(=O)c1ccncc1F, C6H6FNO2S**

Frequencies (harmonic, cm-1): 58, 107, 160, 202, 216, 275, 283, 311, 359, 445, 485, 504, 539, 581, 584, 687, 740, 791, 848, 862, 937, 979, 981, 998, 1068, 1118, 1193, 1208, 1240, 1266, 1313, 1355, 1391, 1444, 1460, 1466, 1511, 1614, 1631, 3063, 3168, 3185, 3193, 3196, 3220
Zero-point energy: 74.7 kcal/mol
Entropy at 298.15 K (vibrations below 60 cm^-1 counted as 60): 407.0 J/(mol K)
Rotational constants (GHz): 1.799, 0.818, 0.642

**CS(=O)(=O)c1ccncc1O, C6H7NO3S**

Frequencies (harmonic, cm-1): 42, 107, 190, 205, 234, 287, 301, 321, 383, 438, 480, 512, 554, 577, 596, 690, 694, 744, 795, 843, 856, 938, 977, 979, 984, 1074, 1100, 1162, 1206, 1244, 1255, 1334, 1353, 1360, 1389, 1457, 1462, 1487, 1510, 1610, 1639, 3058, 3164, 3176, 3185, 3194, 3213, 3597
Zero-point energy: 82.9 kcal/mol
Entropy at 298.15 K (vibrations below 60 cm^-1 counted as 60): 404.6 J/(mol K)
Rotational constants (GHz): 1.810, 0.824, 0.650